Calculated bond lengths and angles (gas phase, atoms numbered as in the SMILES, hydrogens last)

C1C[C@H]2NC[C@H]3SCC[C@@H]3O[C@H]2C1:

bond	length (Å)
C1-C2	1.527
C2-C3	1.540
C3-N4	1.456
N4-C5	1.460
C5-C6	1.524
C6-S7	1.818
S7-C8	1.838
C8-C9	1.524
C9-C10	1.522
C10-O11	1.420
O11-C12	1.421
C12-C13	1.525
C13-C1	1.525
C12-C3	1.581
C10-C6	1.523

angle	value (degrees)
C2-C1-C13	101.9
C1-C2-C3	105.2
C2-C3-N4	110.3
C2-C3-C12	104.5
N4-C3-C12	114.6
C3-N4-C5	114.4
N4-C5-C6	113.0
C5-C6-S7	113.9
C5-C6-C10	112.6
S7-C6-C10	104.1
C6-S7-C8	93.8
S7-C8-C9	106.5
C8-C9-C10	105.5
C9-C10-O11	113.8

C#C[C@H]1CC[C@H](NCc2cccc(OC(F)(F)F)c2)CCN1:

bond	length (Å)
C1#C2	1.207
C2-C3	1.475
C3-C4	1.535
C4-C5	1.527
C5-C6	1.529
C6-N7	1.464
N7-C8	1.455
C8-C9	1.514
C9:C10	1.393
C10:C11	1.391
C11:C12	1.390
C12:C13	1.385
C13-O14	1.404
O14-C15	1.345
C15-F16	1.335
C15-F17	1.321
C15-F18	1.335
C13:C19	1.383
C6-C20	1.524
C20-C21	1.523
C21-N22	1.461
N22-C3	1.461
C19:C9	1.392

angle	value (degrees)
C1-C2-C3	178.1
C2-C3-C4	109.5
C2-C3-N22	112.8
C4-C3-N22	112.0
C3-C4-C5	114.6
C4-C5-C6	112.5
C5-C6-N7	110.7
C5-C6-C20	114.2
N7-C6-C20	107.3
C6-N7-C8	115.5
N7-C8-C9	113.8
C8-C9-C10	120.3
C8-C9-C19	120.5
C10-C9-C19	119.2

C#C[C@H]1CC[C@@H](NCc2cccc(OC(F)(F)F)c2)CCN1:

bond	length (Å)
C1#C2	1.207
C2-C3	1.478
C3-C4	1.530
C4-C5	1.527
C5-C6	1.528
C6-N7	1.466
N7-C8	1.459
C8-C9	1.504
C9:C10	1.392
C10:C11	1.393
C11:C12	1.388
C12:C13	1.387
C13-O14	1.403
O14-C15	1.345
C15-F16	1.333
C15-F17	1.320
C15-F18	1.335
C13:C19	1.381
C6-C20	1.533
C20-C21	1.523
C21-N22	1.466
N22-C3	1.465
C19:C9	1.396

angle	value (degrees)
C1-C2-C3	179.3
C2-C3-C4	110.4
C2-C3-N22	113.4
C4-C3-N22	111.9
C3-C4-C5	115.6
C4-C5-C6	113.2
C5-C6-N7	108.5
C5-C6-C20	114.2
N7-C6-C20	109.0
C6-N7-C8	113.3
N7-C8-C9	110.3
C8-C9-C10	121.3
C8-C9-C19	119.7
C10-C9-C19	119.1

C[C@H]1CC[C@](O)(S(N)(=O)=O)CC[C@H]2CN[C@H](CN)CC[C@@H]21:

bond	length (Å)
C1-C2	1.528
C2-C3	1.543
C3-C4	1.546
C4-C5	1.535
C5-O6	1.405
C5-S7	1.830
S7-N8	1.659
S7=O9	1.428
S7=O10	1.432
C5-C11	1.525
C11-C12	1.524
C12-C13	1.543
C13-C14	1.537
C14-N15	1.456
N15-C16	1.459
C16-C17	1.520
C17-N18	1.457
C16-C19	1.527
C19-C20	1.529
C20-C21	1.532
C21-C2	1.542
C21-C13	1.546

angle	value (degrees)
C1-C2-C3	108.3
C1-C2-C21	112.1
C3-C2-C21	112.9
C2-C3-C4	117.9
C3-C4-C5	115.9
C4-C5-O6	111.7
C4-C5-S7	107.3
C4-C5-C11	117.7
O6-C5-S7	107.2
O6-C5-C11	107.1
S7-C5-C11	105.2
C5-S7-N8	101.4
C5-S7-O9	109.0
C5-S7-O10	108.2

C[C@H]1CC[C@](O)(S(N)(=O)=O)CC[C@H]2CN[C@@H](CN)CC[C@H]21:

bond	length (Å)
C1-C2	1.528
C2-C3	1.545
C3-C4	1.528
C4-C5	1.520
C5-O6	1.408
C5-S7	1.826
S7-N8	1.639
S7=O9	1.435
S7=O10	1.431
C5-C11	1.537
C11-C12	1.544
C12-C13	1.536
C13-C14	1.532
C14-N15	1.460
N15-C16	1.461
C16-C17	1.523
C17-N18	1.464
C16-C19	1.530
C19-C20	1.531
C20-C21	1.535
C21-C2	1.541
C21-C13	1.535

angle	value (degrees)
C1-C2-C3	109.8
C1-C2-C21	110.7
C3-C2-C21	114.9
C2-C3-C4	114.4
C3-C4-C5	114.1
C4-C5-O6	107.5
C4-C5-S7	109.1
C4-C5-C11	116.5
O6-C5-S7	106.0
O6-C5-C11	112.3
S7-C5-C11	104.9
C5-S7-N8	104.4
C5-S7-O9	105.7
C5-S7-O10	109.0

C[C@H]1CC[C@](O)(S(N)(=O)=O)CC[C@H]2CN[C@@H](CN)CC[C@@H]21:

bond	length (Å)
C1-C2	1.527
C2-C3	1.528
C3-C4	1.527
C4-C5	1.528
C5-O6	1.418
C5-S7	1.827
S7-N8	1.635
S7=O9	1.430
S7=O10	1.429
C5-C11	1.528
C11-C12	1.538
C12-C13	1.538
C13-C14	1.530
C14-N15	1.458
N15-C16	1.454
C16-C17	1.520
C17-N18	1.463
C16-C19	1.519
C19-C20	1.531
C20-C21	1.537
C21-C2	1.560
C21-C13	1.543

angle	value (degrees)
C1-C2-C3	108.7
C1-C2-C21	116.1
C3-C2-C21	111.4
C2-C3-C4	116.0
C3-C4-C5	119.0
C4-C5-O6	108.8
C4-C5-S7	108.5
C4-C5-C11	118.3
O6-C5-S7	105.2
O6-C5-C11	106.0
S7-C5-C11	109.2
C5-S7-N8	106.2
C5-S7-O9	105.5
C5-S7-O10	109.7